Computed geometry (gas phase, Å, at the energy minimum)

26
C7H16N2S
H 1.4632 -0.5669 -0.0637
S 0.1511 3.6256 -0.2882
H -1.6509 -0.6344 2.0191
H 0.7232 -0.5622 2.7999
H -2.0243 -1.5532 0.5477
H 1.5985 1.8551 -0.7134
H 1.9164 -1.5146 1.8922
H 0.1349 2.2119 -2.6373
C 0.0202 0.9338 0.4107
H -1.1806 3.4868 -0.3009
H 0.0964 -1.8401 -1.6307
H -0.1646 -0.0084 -3.3346
C 0.4980 1.8905 -0.6711
C -1.3776 -1.5154 1.4210
C 0.3723 -0.5113 0.0306
H 0.6620 -2.3285 2.8304
H -1.0625 1.0457 0.5036
C 0.8712 -1.4689 2.1946
N 0.0188 -1.5267 1.0220
H 0.4741 1.2121 1.3619
H -1.5759 -2.4010 2.0232
H 1.3722 0.0922 -2.4666
N -0.1141 1.5264 -1.9365
C 0.2803 0.1841 -2.3597
H -1.2964 -0.7989 -1.3133
C -0.2062 -0.8338 -1.3409
SMILES: CN(C)[C@H]1CCN[C@@H](S)C1

20
C9H9NS
H -2.1018 2.9510 1.4692
H -1.8885 0.3216 2.0173
C 0.5265 -2.8315 0.1020
H -1.8688 3.2564 -0.2519
H 1.9368 -2.8688 -1.5330
S 2.0923 -0.1477 -2.5387
C -0.4328 -0.6967 0.6296
H -0.8975 -2.5269 1.6786
C 0.3314 -0.1365 -0.4171
H 0.4156 1.8281 -1.1627
H -0.5661 3.5949 0.8874
C -1.3802 2.9069 0.6581
H 0.6162 -3.8926 0.2858
C -0.3232 -2.0680 0.8856
H 3.0881 0.3671 -1.8045
C 1.2798 -2.2554 -0.9331
C -1.1940 0.3783 1.1967
N 0.0496 1.2023 -0.4683
C 1.1984 -0.8968 -1.2026
C -0.8819 1.5144 0.5015
SMILES: Cc1cc2cccc(S)c2[nH]1

16
C5H5F3O2S
O -1.4315 1.2164 1.1493
H 0.4938 1.2171 -1.8432
H 1.3085 0.9730 1.5698
C -0.0863 -2.7570 -0.2872
H 1.8222 2.3663 0.5562
C -0.9137 -1.6723 -0.9023
C 1.0522 1.9647 1.2088
O -0.7364 3.1520 -0.2551
S -0.4688 1.8704 0.3207
C -0.4783 -0.4469 -0.9897
H -1.8885 -1.9599 -1.2697
F 0.1796 -3.7166 -1.1796
H 0.8689 2.6421 2.0401
F -0.7359 -3.3322 0.7267
F 1.0771 -2.3033 0.1779
C -0.0629 0.7865 -1.0225
SMILES: CS(=O)(=O)C=C=CC(F)(F)F

14
C3H8ClNSi
C 0.1182 -0.4063 1.0375
H 1.0792 -2.3172 0.8467
H 0.6939 2.1858 -1.6455
H -0.6342 1.6169 1.0264
H -1.6491 1.7251 -1.9065
N -1.3071 -0.4448 0.7171
H -0.0455 -0.0337 -2.2325
H 0.3982 -0.2640 2.0740
H 0.5184 -1.6103 -0.6795
Si -0.3598 1.1726 -1.4482
C -0.5035 0.7643 0.3665
H -1.8567 -0.2630 1.5484
C 0.9557 -1.3939 0.2888
Cl 2.5923 -0.7315 0.0069
SMILES: [SiH3][C@H]1N[C@H]1CCl

15
C7H7N
C 1.0978 0.6319 2.0144
H -1.8270 0.8283 -1.2227
C 1.0182 0.7332 3.2123
H 0.9554 0.8209 4.2681
H 1.3728 -0.5149 0.2855
C 1.1659 0.5189 0.5563
N -0.8095 -1.6600 -3.6373
H -0.2859 2.0819 0.0421
C -0.0911 1.0258 -0.0958
C -0.9724 0.3167 -0.7994
C -0.8543 -1.4491 -2.5017
H -1.8090 -1.6459 -0.6695
H -0.0591 -1.6331 -0.5865
C -0.9145 -1.1630 -1.0654
H 2.0126 1.1085 0.1995
SMILES: C#CC/C=C\CC#N

21
C6H7N3O4S
H 0.1814 -2.2352 -0.9905
H -3.0400 0.1722 -1.6460
O 2.1007 0.0983 -2.4100
H -3.7428 0.7033 -0.1166
O -0.3750 0.0826 -2.1948
C -3.2148 -0.1086 -0.6080
S 0.9193 -0.2782 -1.7220
N 0.2045 1.3364 1.9393
H 3.5125 0.7809 2.0392
C 0.0098 0.8375 0.7354
C 1.0685 0.3566 -0.0470
C 1.4563 1.3370 2.3962
N 0.9457 -1.8921 -1.5614
O -1.2880 0.8773 0.3005
C -1.8809 -0.3197 0.0177
H 1.8551 -2.2355 -1.2861
H -3.7851 -1.0293 -0.5666
H 1.6180 1.7561 3.3795
N 2.3045 0.3233 0.4310
O -1.3530 -1.3727 0.2566
C 2.5035 0.8098 1.6536
SMILES: CC(=O)Oc1nccnc1S(N)(=O)=O